**Reaction thermochemistry, calculated (gas phase, 298.15 K, ±0.02 to 0.04 eV)**

reaction: heat of reaction (eV) | Gibbs energy of reaction (eV) | log10 K
N#CCC(Br)CCc1ccc(Cl)cc1 + methane, C ⇌ hydrogen cyanide, C#N + CCC(Br)CCc1ccc(Cl)cc1: 0.341 | 0.318 | -5.4
N#CCC(Br)CCc1ccc(Cl)cc1 + water, O ⇌ NC(=O)CC(Br)CCc1ccc(Cl)cc1: -0.790 | -0.302 | 5.1
N#CCC(Br)CCc1ccc(Cl)cc1 + nitric acid, O[N+](=O)[O-] ⇌ N#CCC(Br)CCc1ccc(Cl)c([N+](=O)[O-])c1 + water, O: -0.991 | -0.917 | 15.5
N#CCC(Br)CCc1ccc(Cl)cc1 + chlorine, ClCl ⇌ N#CCC(Br)CCc1ccc(Cl)cc1Cl + hydrogen chloride, Cl: -1.263 | -1.223 | 20.7
N#CCC(Br)CCc1ccc(Cl)cc1 + chlorine, ClCl ⇌ N#CCC(Br)C(Cl)Cc1ccc(Cl)cc1 + hydrogen chloride, Cl: -1.204 | -1.181 | 20.0
N#CCC(Br)CCc1ccc(Cl)cc1 ⇌ N#CCC=CCc1ccc(Cl)cc1 + hydrogen bromide, Br: 0.757 | 0.259 | -4.4
N#CCC(Br)CCc1ccc(Cl)cc1 + hydrogen chloride, Cl ⇌ N#CCC(Cl)CCc1ccc(Cl)cc1 + hydrogen bromide, Br: 0.082 | 0.074 | -1.3
N#CCC(Br)CCc1ccc(Cl)cc1 + ammonia, N ⇌ N#CCC(N)CCc1ccc(Cl)cc1 + hydrogen bromide, Br: 0.147 | 0.152 | -2.6
O=CCOC(=O)C(O)c1ccccc1 ⇌ O=CCOC(=O)C(=O)c1ccccc1 + hydrogen, [H][H]: 0.836 | 0.453 | -7.7
O=CCOC(=O)C(O)c1ccccc1 + hydrogen cyanide, C#N ⇌ N#CC(O)COC(=O)C(O)c1ccccc1: -0.671 | -0.165 | 2.8
O=CCOC(=O)C(O)c1ccccc1 + chlorine, ClCl ⇌ O=CCOC(=O)C(O)c1ccccc1Cl + hydrogen chloride, Cl: -1.245 | -1.205 | 20.4
O=CCOC(=O)C(O)c1ccccc1 + water, O ⇌ O=C(O)C(O)c1ccccc1 + O=CCO: 0.042 | -0.029 | 0.5
O=CCOC(=O)C(O)c1ccccc1 + methylamine, CN ⇌ CN=CCOC(=O)C(O)c1ccccc1 + water, O: -0.248 | -0.207 | 3.5
O=CCOC(=O)C(O)c1ccccc1 + water, O ⇌ O=C(OCC(O)O)C(O)c1ccccc1: -0.432 | 0.073 | -1.2
O=CCOC(=O)C(O)c1ccccc1 + nitric acid, O[N+](=O)[O-] ⇌ O=CCOC(=O)C(O)c1ccccc1[N+](=O)[O-] + water, O: -1.195 | -1.104 | 18.7
O=CCOC(=O)C(O)c1ccccc1 + nitric acid, O[N+](=O)[O-] ⇌ O=CCOC(=O)C(O)c1ccc([N+](=O)[O-])cc1 + water, O: -1.321 | -1.243 | 21.0
CCP(C)c1nnsn1 + methane, C ⇌ ethane, CC + CP(C)c1nnsn1: 0.068 | 0.035 | -0.6
CCP(C)c1nnsn1 + chlorine, ClCl ⇌ CC(Cl)P(C)c1nnsn1 + hydrogen chloride, Cl: -1.273 | -1.227 | 20.7
CCP(C)c1nnsn1 + chlorine, ClCl ⇌ CP(CCCl)c1nnsn1 + hydrogen chloride, Cl: -1.227 | -1.194 | 20.2
NC(CCO)=NO + methane, C ⇌ CC(N)=NO + ethanol, CCO: 0.194 | 0.086 | -1.5
NC(CCO)=NO + chlorine, ClCl ⇌ NC(CC(O)Cl)=NO + hydrogen chloride, Cl: -1.494 | -1.455 | 24.6
NC(CCO)=NO + hydrogen, [H][H] ⇌ NC(CCO)NO: -0.232 | 0.161 | -2.7
NC(CCO)=NO + methane, C ⇌ CCC(N)=NO + methanol, CO: 0.356 | 0.245 | -4.1
NC(CCO)=NO ⇌ C=CC(N)=NO + water, O: 0.406 | -0.074 | 1.3
NC(CCO)=NO + chlorine, ClCl ⇌ NC(=NO)C(Cl)CO + hydrogen chloride, Cl: -1.262 | -1.225 | 20.7
NC(CCO)=NO ⇌ NC(CC=O)=NO + hydrogen, [H][H]: 0.835 | 0.446 | -7.5
CC(C)c1ccc2cc(Cl)oc2c1 + nitric acid, O[N+](=O)[O-] ⇌ CC(C)c1ccc2cc(Cl)oc2c1[N+](=O)[O-] + water, O: -0.981 | -0.934 | 15.8
CC(C)c1ccc2cc(Cl)oc2c1 + chlorine, ClCl ⇌ CC(C)(Cl)c1ccc2cc(Cl)oc2c1 + hydrogen chloride, Cl: -1.347 | -1.292 | 21.8
CC(C)c1ccc2cc(Cl)oc2c1 + nitric acid, O[N+](=O)[O-] ⇌ CC(C)c1ccc2c([N+](=O)[O-])c(Cl)oc2c1 + water, O: -1.082 | -1.021 | 17.3
CC(C)c1ccc2cc(Cl)oc2c1 + chlorine, ClCl ⇌ CC(C)c1cc(Cl)c2cc(Cl)oc2c1 + hydrogen chloride, Cl: -1.285 | -1.264 | 21.4
CC(C)c1ccc2cc(Cl)oc2c1 + chlorine, ClCl ⇌ CC(C)c1cc2oc(Cl)cc2cc1Cl + hydrogen chloride, Cl: -1.215 | -1.193 | 20.2
CC(C)c1ccc2cc(Cl)oc2c1 + chlorine, ClCl ⇌ CC(CCl)c1ccc2cc(Cl)oc2c1 + hydrogen chloride, Cl: -1.245 | -1.220 | 20.6
CC(C)c1ccc2cc(Cl)oc2c1 + methane, C ⇌ propane, CCC + Cc1ccc2cc(Cl)oc2c1: 0.168 | 0.057 | -1.0
NCc1cccc(C(=O)NCC(F)(F)F)c1 + nitric acid, O[N+](=O)[O-] ⇌ NCc1cc(C(=O)NCC(F)(F)F)cc([N+](=O)[O-])c1 + water, O: -1.274 | -1.202 | 20.3
NCc1cccc(C(=O)NCC(F)(F)F)c1 + nitric acid, O[N+](=O)[O-] ⇌ NCc1cc(C(=O)NCC(F)(F)F)ccc1[N+](=O)[O-] + water, O: -1.167 | -1.070 | 18.1
NCc1cccc(C(=O)NCC(F)(F)F)c1 + water, O ⇌ NCC(F)(F)F + NCc1cccc(C(=O)O)c1: 0.129 | 0.053 | -0.9
NCc1cccc(C(=O)NCC(F)(F)F)c1 + chlorine, ClCl ⇌ NCc1cccc(C(=O)NC(Cl)C(F)(F)F)c1 + hydrogen chloride, Cl: -1.110 | -1.074 | 18.2
NCc1cccc(C(=O)NCC(F)(F)F)c1 + chlorine, ClCl ⇌ NCc1cccc(C(=O)NCC(F)(F)F)c1Cl + hydrogen chloride, Cl: -1.153 | -1.100 | 18.6
NCc1cccc(C(=O)NCC(F)(F)F)c1 + chlorine, ClCl ⇌ NC(Cl)c1cccc(C(=O)NCC(F)(F)F)c1 + hydrogen chloride, Cl: -1.447 | -1.389 | 23.5
NCc1cccc(C(=O)NCC(F)(F)F)c1 + methane, C ⇌ CC(F)(F)F + CNC(=O)c1cccc(CN)c1: 0.041 | -0.069 | 1.2
NCc1cccc(C(=O)NCC(F)(F)F)c1 + chlorine, ClCl ⇌ NCc1cc(Cl)cc(C(=O)NCC(F)(F)F)c1 + hydrogen chloride, Cl: -1.257 | -1.225 | 20.7